# Geometry and vibrations, calculated (gas phase, Å, at the energy minimum)

## CO[C@@H]1C[C@@H]2[C@H](NN)[C@@H](Sc3cccnc3)[C@@H]2N1/C=N/O, C13H19N5O2S

40
CO[C@@H]1C[C@@H]2[C@H](NN)[C@@H](Sc3cccnc3)[C@@H]2N1/C=N/O C13H19N5O2S
C 0.1298 1.2200 -0.7620
H -0.4128 -3.4388 -1.0974
H -0.2791 -0.6347 2.3065
N -0.7061 -2.5448 1.6424
H 1.1100 2.6702 2.7556
H -0.1955 -3.8396 2.8923
C 1.9482 1.4742 1.1815
N -1.1552 -0.6263 0.4146
H -0.9761 2.8293 -1.7895
H 1.0377 1.7838 -3.2133
C -2.7393 -0.1522 -1.2195
C 1.6852 1.7879 2.5112
C 2.7003 0.3272 0.9130
H 0.6698 0.3583 -1.1527
H 0.7509 -2.1622 -0.7103
N 3.1496 -0.5022 1.8527
S 1.2946 2.4507 -0.1436
H 1.9814 1.1434 4.5466
N 0.2395 1.6976 -3.8395
C -1.8043 -1.2475 -0.7141
C -2.0637 1.1730 -0.8475
H 2.9399 0.0710 -0.1124
C 2.1658 0.9398 3.5018
H -2.9313 -0.2574 -2.2844
C 0.0551 -2.5260 -1.4688
C -0.6761 -1.2715 1.5198
H -1.0028 1.3324 1.1593
H -3.6870 -0.2292 -0.6890
O -0.9235 -1.5476 -1.7832
H 3.2417 -0.8855 3.8702
O -0.2214 -2.8824 2.9343
H -2.3001 -2.1607 -0.3792
H -0.8747 0.2443 -3.1149
C -1.0006 0.7914 0.2145
C -0.9483 1.7386 -1.7666
H 0.5926 -2.7315 -2.3900
H -2.7924 1.9203 -0.5474
H 0.0388 2.6236 -4.1931
N -0.9159 1.2565 -3.1220
C 2.8753 -0.1932 3.1243

Vibrational wavenumbers, cm⁻¹: 23, 26, 38, 48, 69, 75, 104, 111, 130, 147, 156, 184, 199, 216, 233, 268, 280, 290, 310, 311, 330, 350, 365, 404, 410, 437, 445, 466, 498, 537, 571, 624, 669, 720, 739, 746, 768, 810, 814, 855, 891, 909, 927, 933, 949, 961, 970, 971, 977, 1001, 1006, 1012, 1035, 1037, 1043, 1053, 1098, 1125, 1126, 1134, 1141, 1161, 1179, 1185, 1195, 1208, 1216, 1231, 1239, 1245, 1258, 1264, 1277, 1289, 1307, 1319, 1327, 1337, 1351, 1365, 1373, 1387, 1408, 1436, 1477, 1486, 1491, 1497, 1498, 1512, 1552, 1607, 1614, 1680, 1703, 3023, 3056, 3065, 3080, 3086, 3093, 3094, 3117, 3131, 3138, 3144, 3163, 3183, 3192, 3209, 3416, 3515, 3556, 3857
Zero-point energy: 860.5 kJ/mol
Entropy at 298.15 K (vibrations below 60 cm^-1 counted as 60): 620.6 J/(mol K)
Rotational constants (GHz): 0.378, 0.268, 0.193

## CO[C@@H]1C[C@@H]2C[C@@](C(N)=O)(S(=O)(=O)C3CCOCC3)CC[C@@H]21, C15H25NO5S

47
CO[C@@H]1C[C@@H]2C[C@@](C(N)=O)(S(=O)(=O)C3CCOCC3)CC[C@@H]21 C15H25NO5S
O 4.0099 3.2279 -1.7017
H -3.2395 -0.2103 1.8878
N 1.6962 -0.8307 1.9112
O -3.0852 -2.7725 1.6471
H 2.7859 0.2553 -0.7411
H -2.1178 -4.6059 1.5527
H -1.0210 -1.2583 1.9178
H -3.8892 -4.6673 1.4173
H -2.6973 0.9701 0.7014
C -1.1363 -0.2491 1.5247
H -1.4976 -3.5421 -1.0872
H 2.1347 3.9059 0.1189
C 3.8403 1.8261 -1.7383
H -2.1087 -1.3937 -2.0783
C 2.7819 3.8918 -1.9248
H 1.5691 0.0310 2.4183
C 2.8926 1.3361 -0.6516
C 1.7610 3.5637 -0.8475
H 2.3880 3.6142 -2.9116
C 1.1356 -0.9609 0.6874
H 0.8195 4.0717 -1.0509
H -1.0213 0.6436 -1.4016
C -2.9517 -1.0056 -0.0852
O -0.7796 2.4900 0.2688
H 1.0423 1.7219 -1.7131
H -0.9247 0.4273 2.3542
H -0.7994 -2.7488 0.3262
C -0.6288 -0.2966 -1.0083
H -3.1277 -4.2919 2.9803
H 3.3129 1.5670 0.3279
S 0.4009 1.7122 0.5260
C -2.9803 -2.5048 0.2725
H 2.5203 -1.3790 2.0830
C -2.5690 -0.0569 1.0423
C 1.5529 2.0484 -0.8033
H 3.0033 4.9564 -1.9309
C -0.0731 -0.0435 0.4037
H -3.7755 -3.0321 -0.2673
C -1.7684 -1.3030 -1.0473
H -3.8626 -0.6482 -0.5637
H 4.8280 1.3917 -1.6050
C -1.6050 -2.7034 -0.4027
C -3.0516 -4.1589 1.9050
O 1.4978 -1.7998 -0.1186
O 1.0885 1.9120 1.7798
H 0.1875 -0.6272 -1.6493
H 3.4621 1.5265 -2.7250

Vibrational wavenumbers, cm⁻¹: 30, 41, 51, 60, 78, 105, 110, 114, 129, 184, 189, 203, 215, 240, 247, 258, 265, 302, 304, 325, 341, 356, 375, 396, 416, 448, 451, 469, 473, 486, 521, 526, 530, 570, 596, 620, 642, 689, 723, 731, 789, 791, 800, 810, 835, 854, 902, 912, 919, 934, 942, 960, 991, 1009, 1017, 1035, 1042, 1053, 1068, 1086, 1109, 1121, 1124, 1131, 1135, 1144, 1152, 1168, 1175, 1188, 1193, 1201, 1208, 1233, 1247, 1255, 1258, 1270, 1278, 1296, 1302, 1311, 1326, 1330, 1339, 1344, 1348, 1363, 1373, 1375, 1380, 1387, 1388, 1393, 1398, 1413, 1426, 1471, 1480, 1484, 1488, 1493, 1498, 1500, 1502, 1513, 1514, 1517, 1635, 1748, 2977, 2980, 2994, 2998, 3043, 3052, 3055, 3058, 3058, 3061, 3062, 3070, 3080, 3085, 3103, 3106, 3115, 3115, 3116, 3119, 3121, 3139, 3143, 3551, 3695
Zero-point energy: 1061.0 kJ/mol
Entropy at 298.15 K (vibrations below 60 cm^-1 counted as 60): 624.4 J/(mol K)
Rotational constants (GHz): 0.612, 0.155, 0.148

## CO[C@@H]1C[C@@H]2C[C@@](C(N)=O)(S(=O)(=O)C3CCOCC3)CC[C@H]21, C15H25NO5S

47
CO[C@@H]1C[C@@H]2C[C@@](C(N)=O)(S(=O)(=O)C3CCOCC3)CC[C@H]21 C15H25NO5S
O -1.5845 0.4938 0.6731
O 1.0715 -1.5028 -2.5774
C -4.4959 -1.7763 -1.8355
C 2.3497 2.1529 2.3235
H -2.4104 0.7760 -1.9530
O -1.1859 -1.9219 1.0834
C 1.0168 1.9552 -0.0900
H 2.2395 0.4700 3.8851
N 0.7324 -3.0178 -0.9375
H 0.5166 0.4993 2.1014
C -3.2059 -0.6181 -3.3853
H 1.8007 0.6149 -1.5797
H -1.7475 -2.1837 -1.5764
H -3.2915 0.1408 -4.1592
H -3.9072 -0.5257 -0.1983
H 4.0485 2.5967 4.2669
H 1.4820 2.6335 2.7932
H 0.7941 -3.7629 -1.6080
H 3.5267 0.3466 2.6472
C -2.1486 -1.2306 -1.2240
H 1.1760 -1.8135 1.3901
C 3.7768 3.4416 3.6277
C -2.1625 -0.2079 -2.3542
S -1.1359 -0.7843 0.1943
O -4.4918 -0.7618 -2.8189
H -1.1931 -0.1608 -2.8486
H -2.9048 -1.5617 -3.8594
C -3.5652 -1.4418 -0.6814
C 0.8182 -1.7512 -1.4145
C 0.6046 -0.6389 -0.3668
C 0.8694 0.7394 -1.0247
H -3.5758 -2.2441 0.0555
H 2.5215 -1.1211 0.4789
H 1.3621 2.7994 -0.6879
H 0.3203 -3.1969 -0.0375
H 2.9374 3.9726 4.0870
C 2.5139 0.6934 2.8571
C 2.0001 1.5391 0.9696
H 4.6250 4.1144 3.5457
H 0.0593 2.2185 0.3564
C 1.5283 0.3079 1.7346
O 3.4521 3.0120 2.3239
H 0.1071 0.9348 -1.7730
H -5.5214 -1.8637 -1.4843
H -4.2032 -2.7317 -2.2914
C 1.5185 -0.9233 0.8668
H 2.9618 1.2892 0.5050

Vibrational wavenumbers, cm⁻¹: 36, 48, 49, 69, 78, 96, 121, 126, 136, 167, 178, 207, 212, 238, 249, 251, 263, 274, 282, 319, 326, 366, 367, 391, 410, 420, 440, 462, 468, 477, 506, 524, 535, 545, 575, 599, 610, 644, 671, 747, 784, 804, 828, 838, 844, 857, 883, 916, 936, 942, 960, 970, 991, 1011, 1023, 1036, 1043, 1056, 1067, 1107, 1121, 1127, 1136, 1138, 1142, 1147, 1156, 1172, 1176, 1187, 1188, 1200, 1203, 1223, 1238, 1259, 1262, 1270, 1278, 1283, 1298, 1302, 1312, 1326, 1335, 1340, 1341, 1354, 1364, 1374, 1376, 1383, 1386, 1392, 1426, 1433, 1451, 1476, 1481, 1484, 1488, 1499, 1500, 1502, 1502, 1508, 1513, 1516, 1632, 1756, 2977, 2981, 2992, 2998, 3007, 3034, 3051, 3053, 3055, 3056, 3058, 3060, 3063, 3066, 3114, 3116, 3116, 3117, 3119, 3120, 3131, 3142, 3146, 3571, 3709
Zero-point energy: 1059.8 kJ/mol
Entropy at 298.15 K (vibrations below 60 cm^-1 counted as 60): 627.9 J/(mol K)
Rotational constants (GHz): 0.566, 0.144, 0.138

## CO[C@@H]1C[C@H]2C[C@](C(N)=O)(S(=O)(=O)C3CCOCC3)CC[C@@H]21, C15H25NO5S

47
CO[C@@H]1C[C@H]2C[C@](C(N)=O)(S(=O)(=O)C3CCOCC3)CC[C@@H]21 C15H25NO5S
H -2.8028 -4.2642 -2.0298
H -1.4666 -3.5868 -3.8519
H -1.0157 -2.8619 0.0039
C -1.9201 -4.2192 -1.3782
C 0.1166 2.1068 1.3162
H 1.0974 4.0710 1.1910
H 1.3257 2.3264 5.7684
H 1.3353 -0.3354 2.4973
H -1.5379 2.1225 -0.0876
H -2.5378 -1.7934 -2.4196
H -0.2539 1.4754 -2.9414
H 0.4827 -2.0785 -2.0549
O -0.7560 -4.4837 -2.1380
H 0.5353 -1.4485 0.1822
H -1.9950 -5.0165 -0.6428
C -0.4640 1.9425 -0.0652
C -0.4341 -2.1269 -2.6425
H -2.7632 -2.6616 -0.1418
H 2.8129 2.9248 2.6196
H 2.4121 -0.4351 1.0969
H 0.0560 3.9567 2.6335
H 0.0038 2.6362 -0.7628
C 0.2882 -0.4804 0.6128
C 1.8064 2.5004 2.5553
S -1.7394 -0.1077 -1.1936
H 2.6547 3.1625 4.9340
O 1.4419 1.9344 3.7912
C 1.5146 1.5070 1.4162
C -0.1366 0.4660 -0.5358
O 2.0106 -0.1004 -1.4586
C 1.6113 2.8425 4.8566
C -1.8480 -2.8596 -0.6977
H -0.5228 1.6219 2.0555
N 0.7003 1.2357 -2.7221
H -0.5843 -0.6129 1.2520
H 2.0880 1.8464 0.5480
O -2.6745 -0.0903 -0.1037
H 0.9823 3.7283 4.7350
C -0.5985 -3.5427 -3.1808
O -2.0243 0.7000 -2.3579
C -1.6473 -1.8044 -1.7786
C 0.9549 0.4832 -1.6258
C 1.4895 -0.0002 1.4716
H 1.3805 1.1915 -3.4598
H -0.3484 -1.4241 -3.4722
C 0.6855 3.3984 1.9438
H 0.2845 -3.8460 -3.7380

Vibrational wavenumbers, cm⁻¹: 28, 40, 71, 76, 87, 102, 112, 124, 144, 162, 177, 188, 220, 230, 248, 265, 272, 286, 302, 322, 328, 346, 365, 379, 405, 428, 439, 464, 477, 483, 506, 524, 555, 565, 582, 603, 627, 696, 725, 747, 779, 797, 835, 835, 858, 859, 871, 923, 933, 936, 939, 950, 984, 1003, 1006, 1026, 1035, 1048, 1058, 1104, 1111, 1131, 1132, 1137, 1146, 1157, 1167, 1176, 1180, 1185, 1190, 1192, 1202, 1218, 1235, 1264, 1270, 1276, 1278, 1289, 1302, 1307, 1318, 1322, 1332, 1340, 1342, 1358, 1364, 1379, 1382, 1386, 1388, 1392, 1404, 1422, 1423, 1478, 1484, 1484, 1488, 1497, 1498, 1501, 1503, 1505, 1513, 1517, 1629, 1749, 2980, 2982, 3000, 3010, 3018, 3031, 3058, 3058, 3060, 3063, 3064, 3068, 3072, 3077, 3114, 3116, 3117, 3118, 3120, 3127, 3132, 3136, 3141, 3547, 3696
Zero-point energy: 1060.6 kJ/mol
Entropy at 298.15 K (vibrations below 60 cm^-1 counted as 60): 623.6 J/(mol K)
Rotational constants (GHz): 0.513, 0.153, 0.148

## CO[C@@H]1C[C@@H]2C[C@@H](CN[C@H]3CCCO3)[C@H]([C@H](O)S(C)(=O)=O)[C@H]2O1, C15H27NO6S

50
CO[C@@H]1C[C@@H]2C[C@@H](CN[C@H]3CCCO3)[C@H]([C@H](O)S(C)(=O)=O)[C@H]2O1 C15H27NO6S
H -0.9614 0.9455 -2.0798
H -2.4343 -3.2710 0.5752
H -2.6318 -0.2368 0.0617
H 0.0422 3.0910 -0.2078
H 2.6402 0.5774 1.0551
H 0.0342 4.4994 -2.1882
C 0.1226 2.5495 -1.1570
C 3.5588 -3.2081 2.5757
O -1.5178 -1.0539 1.5398
H 1.5756 -2.0911 0.9413
H 1.9945 -4.5006 3.4100
S -1.3112 -1.8702 -0.9345
C -1.0083 1.5566 -1.1715
C 0.8393 0.5041 -0.1145
C -0.7108 0.7018 0.0394
H 1.3183 1.5459 1.6954
C 1.3286 1.6302 -1.0908
C 1.8266 -1.7389 1.9445
C -2.5702 -3.0174 -0.4713
C 2.3313 -3.4661 3.4394
O -0.0414 -2.4990 -0.6755
C -1.5941 -0.5238 0.2575
O 1.2948 -2.6345 2.9116
H -0.5956 -0.9260 1.8649
H -4.1674 2.2688 -2.8010
C -3.7804 3.0527 -3.4508
C -1.8610 3.3894 -2.1609
H -0.0350 3.0857 -3.2554
H -2.3361 4.3000 -1.7847
N 1.1426 -0.4722 2.1493
H 4.4916 -3.3741 3.1099
H 1.3076 -0.1885 3.1083
H 1.0445 -0.4683 -0.5576
H 1.5497 1.2099 -2.0724
H -0.8979 1.3155 0.9280
O -2.1694 2.3689 -1.2020
H -3.5428 -2.5694 -0.6536
H -4.0701 2.8547 -4.4777
H 2.5128 -3.1864 4.4800
H 2.2334 2.1130 -0.7214
O -2.3639 3.0816 -3.4225
H -4.1909 4.0165 -3.1365
C -0.3169 3.4745 -2.2772
O -1.5905 -1.3795 -2.2578
H -2.4230 -3.8851 -1.1099
C 1.5576 0.5889 1.2264
C 3.3373 -1.7586 2.1638
H 3.8976 -1.4702 1.2775
H 3.5441 -3.8519 1.6965
H 3.5962 -1.0798 2.9811

Vibrational wavenumbers, cm⁻¹: 18, 23, 38, 42, 46, 62, 80, 91, 108, 109, 140, 168, 183, 188, 194, 211, 222, 233, 248, 278, 286, 315, 321, 340, 372, 393, 424, 447, 464, 477, 522, 527, 535, 577, 599, 617, 645, 658, 664, 702, 724, 784, 794, 855, 859, 865, 877, 896, 904, 923, 938, 955, 966, 971, 975, 979, 990, 1000, 1020, 1037, 1046, 1063, 1079, 1097, 1116, 1130, 1136, 1147, 1151, 1156, 1162, 1168, 1173, 1179, 1186, 1195, 1200, 1216, 1230, 1239, 1252, 1268, 1270, 1288, 1294, 1307, 1315, 1319, 1327, 1336, 1340, 1344, 1349, 1362, 1363, 1366, 1378, 1389, 1394, 1402, 1405, 1418, 1422, 1447, 1456, 1469, 1477, 1488, 1495, 1496, 1497, 1505, 1506, 1508, 1522, 1529, 1541, 2997, 3005, 3011, 3013, 3028, 3032, 3033, 3035, 3040, 3051, 3061, 3062, 3064, 3065, 3072, 3096, 3097, 3098, 3112, 3119, 3127, 3132, 3153, 3170, 3185, 3305, 3507
Zero-point energy: 1133.3 kJ/mol
Entropy at 298.15 K (vibrations below 60 cm^-1 counted as 60): 669.3 J/(mol K)
Rotational constants (GHz): 0.443, 0.142, 0.120

## CO[C@@H]1C[C@H]2C[C@@H](CN[C@@H]3CCCO3)[C@@H]([C@H](O)S(C)(=O)=O)[C@H]2O1, C15H27NO6S

50
CO[C@@H]1C[C@H]2C[C@@H](CN[C@@H]3CCCO3)[C@@H]([C@H](O)S(C)(=O)=O)[C@H]2O1 C15H27NO6S
H 1.4952 -0.6040 -3.4572
H -0.7601 -2.9896 -0.1458
H -0.0698 -0.9002 1.6008
H -0.8406 -2.2829 3.7669
H -2.0453 -0.8407 -0.7154
H -2.4985 2.3903 -1.0454
O -2.8025 -2.9455 0.9325
C -0.9411 2.7686 1.4952
O -0.0909 -2.4848 0.3336
C -1.2274 -0.3737 -0.1552
H -1.4888 0.9640 -2.5847
H 0.2886 3.0937 -0.2313
H 3.6734 -2.7335 -0.5933
H 4.5683 -2.4884 -2.1067
H 1.5611 -2.3220 -1.6769
O -2.1547 3.3123 1.9281
C -1.5448 2.0064 -0.6912
C -0.1460 0.0415 -1.1792
C -2.4863 2.9131 3.2485
C -1.3696 -2.9638 3.1062
C -0.7474 -1.3697 0.8902
H -0.6989 -3.6871 2.6537
H 2.7211 1.6136 -0.9780
O 3.8272 -0.7867 -1.1896
S -2.1484 -2.0264 1.8298
O -2.8996 -0.9670 2.4362
O -0.9575 1.3598 1.5224
C 2.4619 -0.9576 -3.1106
C 2.4243 -2.2736 -2.3397
C -0.7684 3.1233 0.0309
C -0.7832 1.2839 -1.8161
C 3.1025 0.0286 -2.1257
H 3.1137 -1.0608 -3.9784
H 3.8234 0.6718 -2.6313
C 3.7008 -2.1660 -1.5218
H -0.0249 -0.7472 -1.9215
H 1.0880 1.0045 0.2957
H -2.6486 1.8368 3.3038
N 2.1796 0.9159 -1.4666
H 2.4166 -3.1477 -2.9876
H -1.1525 4.1172 -0.1824
H -2.7981 0.8642 0.7339
H -3.3978 3.4390 3.5139
H -2.1763 -3.4623 3.6384
H -1.6910 3.1924 3.9458
H 1.6186 -0.6092 -0.1125
H -0.1282 3.0772 2.1588
H -0.0349 1.9135 -2.2945
C -1.7629 0.9427 0.4102
C 1.2201 0.3160 -0.5367

Vibrational wavenumbers, cm⁻¹: 29, 36, 38, 55, 60, 73, 83, 104, 110, 122, 137, 158, 175, 183, 213, 218, 232, 233, 255, 272, 293, 312, 329, 334, 382, 395, 436, 445, 453, 474, 514, 528, 536, 551, 570, 616, 649, 711, 726, 752, 761, 778, 788, 807, 814, 836, 851, 856, 885, 891, 911, 938, 953, 957, 964, 973, 977, 981, 1003, 1019, 1042, 1057, 1061, 1077, 1080, 1084, 1094, 1107, 1118, 1146, 1151, 1154, 1174, 1187, 1191, 1197, 1210, 1223, 1237, 1239, 1244, 1250, 1255, 1264, 1277, 1297, 1313, 1322, 1324, 1332, 1340, 1346, 1347, 1355, 1357, 1360, 1369, 1371, 1385, 1393, 1399, 1406, 1407, 1429, 1439, 1458, 1468, 1480, 1491, 1496, 1498, 1501, 1505, 1520, 1524, 1532, 1534, 3007, 3010, 3020, 3038, 3040, 3047, 3056, 3065, 3070, 3070, 3074, 3078, 3092, 3093, 3098, 3108, 3112, 3114, 3119, 3124, 3138, 3138, 3152, 3170, 3185, 3557, 3752
Zero-point energy: 1134.5 kJ/mol
Entropy at 298.15 K (vibrations below 60 cm^-1 counted as 60): 665.9 J/(mol K)
Rotational constants (GHz): 0.308, 0.186, 0.134